**Calculated interaction energies (isolated molecules, molecules kept rigid in the shapes that they have in contact, zero with the same shapes far apart, ±0.4 kJ/mol)**

[OH-] (hydroxide) and CC(C)C (isobutane), O···C

distance (Å): energy (kJ/mol)
2.74: -42.3
2.94: -55.0
3.14: -58.3
3.34: -56.3
3.54: -51.6
3.84: -42.9
4.14: -34.4
4.64: -22.8
5.14: -15.1
6.14: -7.0
7.14: -3.3
9.14: -1.0

[NH4+] (ammonium) and CSC (dimethyl sulfide), H···S

1.68: -55.2
1.88: -83.4
2.08: -89.9
2.28: -86.0
2.48: -77.8
2.78: -63.7
3.08: -51.0
3.58: -35.0
4.08: -24.7
5.08: -13.4
6.08: -7.9
8.08: -4.0

C1CCCC1 (cyclopentane) and C1CCOC1 (tetrahydrofuran), C···O

3.04: -6.0
3.24: -12.4
3.44: -13.9
3.64: -13.0
3.84: -11.4
4.14: -8.6
4.44: -6.3
4.94: -3.7
5.44: -2.2
6.44: -0.9
7.44: -0.4
9.44: -0.1

N (ammonia) and c1cc[nH]c1 (pyrrole), N···H

1.64: -12.3
1.84: -25.8
2.04: -28.9
2.24: -27.3
2.44: -24.0
2.74: -18.7
3.04: -14.1
3.54: -8.9
4.04: -5.8
5.04: -2.8
6.04: -1.5
8.04: -0.6